Effects of one substituent (calculated, gas phase, 298.15 K, from a machine-learned potential, ±2 kJ/mol):

**Bond dissociation enthalpy**

{"substituent": "2-furyl", "molecule": "CP(C)CC(=O)Cc1ccco1", "product": "CP(C)CC(=O)[CH]c1ccco1 + [H]", "bond_dissociation_enthalpy_kj_per_mol": 332}
{"substituent": "4-chlorophenyl", "molecule": "CP(C)CC(=O)Cc1ccc(Cl)cc1", "product": "CP(C)CC(=O)[CH]c1ccc(Cl)cc1 + [H]", "bond_dissociation_enthalpy_kj_per_mol": 350}
{"substituent": "methylthio", "molecule": "CSCC(=O)CP(C)C", "product": "CS[CH]C(=O)CP(C)C + [H]", "bond_dissociation_enthalpy_kj_per_mol": 357}
{"substituent": "acetyl", "molecule": "CC(=O)CC(=O)CP(C)C", "product": "CC(=O)[CH]C(=O)CP(C)C + [H]", "bond_dissociation_enthalpy_kj_per_mol": 383}
{"substituent": "methoxycarbonyl", "molecule": "COC(=O)CC(=O)CP(C)C", "product": "COC(=O)[CH]C(=O)CP(C)C + [H]", "bond_dissociation_enthalpy_kj_per_mol": 388}
{"substituent": "hydroxymethyl", "molecule": "CP(C)CC(=O)CCO", "product": "CP(C)CC(=O)[CH]CO + [H]", "bond_dissociation_enthalpy_kj_per_mol": 392}
{"substituent": "H", "molecule": "CC(=O)CP(C)C", "product": "[CH2]C(=O)CP(C)C + [H]", "bond_dissociation_enthalpy_kj_per_mol": 403}

{"substituent": "hydroxy", "molecule": "CSc1cccc2cc(O)[nH]c12", "product": "CSc1cccc2c1[N]C(O)=C2 + [H]", "bond_dissociation_enthalpy_kj_per_mol": 355}
{"substituent": "methoxy", "molecule": "COc1cc2cccc(SC)c2[nH]1", "product": "COC1=Cc2cccc(SC)c2[N]1 + [H]", "bond_dissociation_enthalpy_kj_per_mol": 357}
{"substituent": "fluoro", "molecule": "CSc1cccc2cc(F)[nH]c12", "product": "CSc1cccc2c1[N]C(F)=C2 + [H]", "bond_dissociation_enthalpy_kj_per_mol": 363}
{"substituent": "acetamido", "molecule": "CSc1cccc2cc(NC(C)=O)[nH]c12", "product": "CSc1cccc2c1[N]C(NC(C)=O)=C2 + [H]", "bond_dissociation_enthalpy_kj_per_mol": 372}
{"substituent": "bromo", "molecule": "CSc1cccc2cc(Br)[nH]c12", "product": "CSc1cccc2c1[N]C(Br)=C2 + [H]", "bond_dissociation_enthalpy_kj_per_mol": 375}
{"substituent": "cyclopropyl", "molecule": "CSc1cccc2cc(C3CC3)[nH]c12", "product": "CSc1cccc2c1[N]C(C1CC1)=C2 + [H]", "bond_dissociation_enthalpy_kj_per_mol": 380}
{"substituent": "methylthio", "molecule": "CSc1cc2cccc(SC)c2[nH]1", "product": "CSC1=Cc2cccc(SC)c2[N]1 + [H]", "bond_dissociation_enthalpy_kj_per_mol": 380}
{"substituent": "trifluoromethyl", "molecule": "CSc1cccc2cc(C(F)(F)F)[nH]c12", "product": "CSc1cccc2c1[N]C(C(F)(F)F)=C2 + [H]", "bond_dissociation_enthalpy_kj_per_mol": 382}
{"substituent": "H", "molecule": "CSc1cccc2cc[nH]c12", "product": "CSc1cccc2c1[N]C=C2 + [H]", "bond_dissociation_enthalpy_kj_per_mol": 386}
{"substituent": "ethynyl", "molecule": "C#Cc1cc2cccc(SC)c2[nH]1", "product": "C#CC1=Cc2cccc(SC)c2[N]1 + [H]", "bond_dissociation_enthalpy_kj_per_mol": 387}
{"substituent": "benzyl", "molecule": "CSc1cccc2cc(Cc3ccccc3)[nH]c12", "product": "CSc1cccc2c1[N]C(Cc1ccccc1)=C2 + [H]", "bond_dissociation_enthalpy_kj_per_mol": 389}
{"substituent": "methoxycarbonyl", "molecule": "COC(=O)c1cc2cccc(SC)c2[nH]1", "product": "COC(=O)C1=Cc2cccc(SC)c2[N]1 + [H]", "bond_dissociation_enthalpy_kj_per_mol": 405}

**Hydrolysis of the phosphate with O**

{"substituent": "trifluoromethoxy", "molecule": "O=C(COC(F)(F)F)OP(=O)(O)O", "product": "O=C(O)COC(F)(F)F + O=P(O)(O)O", "reaction_enthalpy_kj_per_mol": -20}
{"substituent": "4-(trifluoromethyl)phenyl", "molecule": "O=C(Cc1ccc(C(F)(F)F)cc1)OP(=O)(O)O", "product": "O=C(O)Cc1ccc(C(F)(F)F)cc1 + O=P(O)(O)O", "reaction_enthalpy_kj_per_mol": -16}
{"substituent": "H", "molecule": "CC(=O)OP(=O)(O)O (acetyl phosphate)", "product": "CC(=O)O + O=P(O)(O)O", "reaction_enthalpy_kj_per_mol": -16}
{"substituent": "2-thienyl", "molecule": "O=C(Cc1cccs1)OP(=O)(O)O", "product": "O=C(O)Cc1cccs1 + O=P(O)(O)O", "reaction_enthalpy_kj_per_mol": -16}
{"substituent": "2-furyl", "molecule": "O=C(Cc1ccco1)OP(=O)(O)O", "product": "O=C(O)Cc1ccco1 + O=P(O)(O)O", "reaction_enthalpy_kj_per_mol": -16}
{"substituent": "isopropyl", "molecule": "CC(C)CC(=O)OP(=O)(O)O", "product": "CC(C)CC(=O)O + O=P(O)(O)O", "reaction_enthalpy_kj_per_mol": -14}
{"substituent": "methoxymethyl", "molecule": "COCCC(=O)OP(=O)(O)O", "product": "COCCC(=O)O + O=P(O)(O)O", "reaction_enthalpy_kj_per_mol": -14}
{"substituent": "carboxy", "molecule": "O=C(O)CC(=O)OP(=O)(O)O", "product": "O=C(O)CC(=O)O + O=P(O)(O)O", "reaction_enthalpy_kj_per_mol": -14}
{"substituent": "4-methylphenyl", "molecule": "Cc1ccc(CC(=O)OP(=O)(O)O)cc1", "product": "Cc1ccc(CC(=O)O)cc1 + O=P(O)(O)O", "reaction_enthalpy_kj_per_mol": -13}
{"substituent": "methylsulfinyl", "molecule": "CS(=O)CC(=O)OP(=O)(O)O", "product": "CS(=O)CC(=O)O + O=P(O)(O)O", "reaction_enthalpy_kj_per_mol": -10}
{"substituent": "dimethylphosphino", "molecule": "CP(C)CC(=O)OP(=O)(O)O", "product": "CP(C)CC(=O)O + O=P(O)(O)O", "reaction_enthalpy_kj_per_mol": -9}
{"substituent": "dimethylamino", "molecule": "CN(C)CC(=O)OP(=O)(O)O", "product": "CN(C)CC(=O)O + O=P(O)(O)O", "reaction_enthalpy_kj_per_mol": -7}